Calculated vibrations of C1CN[C@H]2CCCSCC[C@H]2C1, C10H19NS (isolated molecules, harmonic)

Harmonic vibrations (cm^-1): 82, 123, 138, 179, 185, 246, 265, 300, 317, 330, 409, 420, 442, 482, 529, 598, 661, 679, 712, 773, 783, 792, 832, 871, 887, 892, 926, 943, 968, 997, 1008, 1027, 1057, 1062, 1096, 1100, 1132, 1147, 1152, 1172, 1195, 1202, 1226, 1248, 1252, 1288, 1297, 1308, 1314, 1332, 1350, 1354, 1364, 1370, 1378, 1386, 1406, 1409, 1430, 1463, 1470, 1475, 1485, 1493, 1496, 1504, 1511, 1533, 2899, 2931, 3017, 3018, 3021, 3035, 3039, 3041, 3043, 3048, 3067, 3078, 3079, 3082, 3085, 3090, 3111, 3131, 3513
Zero-point energy: 178.1 kcal/mol
Entropy at 298.15 K (vibrations below 60 cm^-1 counted as 60): 429.6 J/(mol K)
Rotational constants (GHz): 1.468, 0.606, 0.491